A distorted molecule: computed forces (kcal/mol/Å, ±0.2) and positions (Å); atoms in the order of the SMILES, hydrogens last

## FC(F)(F)[C@@H]1C=C[C@@H](c2ccccc2)C=C1

Energy above the relaxed shape: 3.5 kcal/mol

27
forces, positions
F 0.0 -0.3 -0.5 4.697 -0.890 -0.478
C -0.8 1.0 0.4 3.917 -0.478 0.530
F 0.0 -0.5 0.2 3.711 -1.526 1.328
F 0.2 -0.1 -0.1 4.623 0.422 1.229
C -1.0 -0.3 1.2 2.621 0.124 0.014
C 0.7 0.8 0.2 1.802 0.655 1.152
C -0.3 0.0 0.2 0.549 0.273 1.388
C 0.5 -0.7 0.0 -0.207 -0.719 0.552
C -0.4 0.4 -0.3 -1.495 -0.111 0.028
C -0.5 0.1 0.1 -1.448 0.994 -0.822
C 0.1 0.1 -0.5 -2.618 1.558 -1.313
C -0.2 -0.2 0.3 -3.854 1.022 -0.959
C 0.7 0.3 -0.1 -3.910 -0.077 -0.112
C -0.5 -0.2 0.0 -2.734 -0.639 0.379
C -1.0 1.2 2.1 0.627 -1.249 -0.578
C -41.4 33.3 66.7 1.880 -0.875 -0.826
H 0.1 0.2 -0.1 2.952 0.956 -0.617
H -0.2 -0.2 0.0 2.274 1.385 1.795
H 0.1 -0.1 -0.3 0.010 0.707 2.222
H 0.0 0.0 0.0 -0.491 -1.561 1.192
H 0.1 0.0 0.0 -0.487 1.411 -1.098
H 0.0 -0.2 0.3 -2.568 2.413 -1.973
H 0.1 0.0 0.0 -4.765 1.459 -1.342
H -0.2 -0.2 0.0 -4.865 -0.497 0.169
H 0.1 0.1 -0.1 -2.781 -1.496 1.040
H 0.0 -0.3 -0.4 0.147 -1.965 -1.233
H 43.7 -34.6 -69.4 2.370 -1.261 -1.603